Calculated conformers (gas phase, atoms numbered as in the SMILES, hydrogens last, ±0.4 kJ/mol)

CS(=O)(=O)[C@H](O)C(=O)OCc1ccccc1:

conformer: shape, energy above the lowest (kJ/mol)
1: C1-S2-C5-O6 -46°; S2-C5-O6-H21 -101°; S2-C5-C7-O8 110°; C5-C7-O9-C10 171°; C7-O9-C10-C11 -171°; hydrogen bond O6-H···O8 2.06 Å, 0.0
2: C1-S2-C5-O6 63°; S2-C5-O6-H21 -109°; S2-C5-C7-O8 104°; C5-C7-O9-C10 168°; C7-O9-C10-C11 -72°; hydrogen bond O6-H···O8 2.04 Å, 0.8
3: C1-S2-C5-O6 43°; S2-C5-O6-H21 -101°; S2-C5-C7-O8 94°; C5-C7-O9-C10 169°; C7-O9-C10-C11 -163°; hydrogen bond O6-H···O8 2.13 Å, 4.1
4: C1-S2-C5-O6 46°; S2-C5-O6-H21 -102°; S2-C5-C7-O8 94°; C5-C7-O9-C10 177°; C7-O9-C10-C11 88°; hydrogen bond O6-H···O8 2.11 Å, 6.1

NC[C@H](CCCl)CC(=O)O:

1: H11-N1-C2-C3 159°; N1-C2-C3-C4 173°; C2-C3-C4-C5 56°; C3-C4-C5-Cl6 59°; C2-C3-C7-C8 58°, 0.0
2: H11-N1-C2-C3 64°; N1-C2-C3-C4 170°; C2-C3-C4-C5 60°; C3-C4-C5-Cl6 174°; C2-C3-C7-C8 -80°, 0.7
3: H11-N1-C2-C3 -157°; N1-C2-C3-C4 -176°; C2-C3-C4-C5 165°; C3-C4-C5-Cl6 178°; C2-C3-C7-C8 -101°; hydrogen bond O10-H···N1 1.80 Å, 1.7
4: H11-N1-C2-C3 83°; N1-C2-C3-C4 -175°; C2-C3-C4-C5 54°; C3-C4-C5-Cl6 54°; C2-C3-C7-C8 -97°; hydrogen bond O10-H···N1 1.76 Å, 2.2
5: H11-N1-C2-C3 -179°; N1-C2-C3-C4 178°; C2-C3-C4-C5 -66°; C3-C4-C5-Cl6 -178°; C2-C3-C7-C8 -81°, 2.6